Conformers of C=CC(C=C)OC(C)=N, calculated (gas phase, atoms numbered as in the SMILES, hydrogens last, ±0.4 kJ/mol)

conformer: shape, relative energy (kJ/mol)
1: C1-C2-C3-C4 124°; C2-C3-C4-C5 120°; C2-C3-O6-C7 86°; C3-O6-C7-C8 -176°, 0.0
2: C1-C2-C3-C4 15°; C2-C3-C4-C5 -113°; C2-C3-O6-C7 83°; C3-O6-C7-C8 178°, 1.0
3: C1-C2-C3-C4 110°; C2-C3-C4-C5 112°; C2-C3-O6-C7 151°; C3-O6-C7-C8 179°, 1.6
4: C1-C2-C3-C4 -119°; C2-C3-C4-C5 126°; C2-C3-O6-C7 90°; C3-O6-C7-C8 -178°, 3.2
5: C1-C2-C3-C4 126°; C2-C3-C4-C5 -124°; C2-C3-O6-C7 -64°; C3-O6-C7-C8 -179°, 9.0